Reaction thermochemistry, computed (gas phase, 298.15 K, from a machine-learned potential, ±0.7 kcal/mol):

reaction                                                                heat of reaction (kcal/mol)
C=C(C)C(CN)CC(=O)OC + O (water) ⇌ C=C(C)C(CN)CC(=O)O + CO (methanol)    5.3
C=C(C)C(CN)CC(=O)OC + BrBr (bromine) ⇌ COC(=O)CC(CN)C(C)(Br)CBr         -28.3
C=C(C)C(CN)CC(=O)OC + Br (hydrogen bromide) ⇌ COC(=O)CC(CN)C(C)(C)Br    -18.6
C=C(C)C(CN)CC(=O)OC + [H][H] (hydrogen) ⇌ COC(=O)CC(CN)C(C)C            -27.4
C=C(C)C(CN)CC(=O)OC + C (methane) ⇌ C=C(C)CCC(=O)OC + CCN (ethylamine)  3.9
C=C(C)C(CN)CC(=O)OC + O (water) ⇌ COC(=O)CC(CN)C(C)(C)O                 -13.2
C=C(C)C(CN)CC(=O)OC + Cl (hydrogen chloride) ⇌ COC(=O)CC(CN)C(C)CCl     -12.8
C=C(C)C(CN)CC(=O)OC + O (water) ⇌ COC(=O)CC(CN)C(C)CO                   -7.0